Computed bond strengths (gas phase, 298.15 K, some bonds left out, machine-learned potential, ±0.5 kcal/mol):

**O=[N+]([O-])C1CCCC(Cc2ccccc2)O1**

bond: radicals formed | bond dissociation enthalpy (kcal/mol)
- C-C: O=[N+]([O-])C1CCC[CH]O1 + benzyl radical, [CH2]c1ccccc1 | 78.5
- C-C: [CH2]C1CCCC([N+](=O)[O-])O1 + phenyl radical, [c]1ccccc1 | 104.7
- C-H: O=[N+]([O-])C1C[CH]CC(Cc2ccccc2)O1 + hydrogen atom, [H] | 99.7
- C-H: O=[N+]([O-])C1CC[CH]C(Cc2ccccc2)O1 + hydrogen atom, [H] | 100.8
- C-H: O=[N+]([O-])C1CCC[C](Cc2ccccc2)O1 + hydrogen atom, [H] | 96.2
- C-H: O=[N+]([O-])C1CCCC([CH]c2ccccc2)O1 + hydrogen atom, [H] | 93.1
- C-H: O=[N+]([O-])C1CCCC(Cc2[c]cccc2)O1 + hydrogen atom, [H] | 112.6
- C-H: O=[N+]([O-])C1CCCC(Cc2c[c]ccc2)O1 + hydrogen atom, [H] | 112.6
- C-H: O=[N+]([O-])C1CCCC(Cc2cc[c]cc2)O1 + hydrogen atom, [H] | 113.0
- C-N: O=[N+][O-] + [CH]1CCCC(Cc2ccccc2)O1 | 60.6

**O=[N+]([O-])C1CCCC(F)O1**

- C-F: O=[N+]([O-])C1CCC[CH]O1 + fluorine atom, [F] | 116.4
- C-H: O=[N+]([O-])C1C[CH]CC(F)O1 + hydrogen atom, [H] | 99.8
- C-H: O=[N+]([O-])C1CC[CH]C(F)O1 + hydrogen atom, [H] | 99.4
- C-H: O=[N+]([O-])C1CCC[C](F)O1 + hydrogen atom, [H] | 98.8
- C-N: O=[N+][O-] + FC1CCC[CH]O1 | 58.1

**O=[N+]([O-])C1CCCC(S)O1**

- C-S: O=[N+]([O-])C1CCC[CH]O1 + sulfanyl radical, [SH] | 71.4
- C-H: O=[N+]([O-])C1C[CH]CC(S)O1 + hydrogen atom, [H] | 99.4
- C-H: O=[N+]([O-])C1CCC[C](S)O1 + hydrogen atom, [H] | 93.5
- S-H: O=[N+]([O-])C1CCCC([S])O1 + hydrogen atom, [H] | 86.1
- C-N: O=[N+][O-] + SC1CCC[CH]O1 | 58.1